Computed isomers (isolated molecules, 298.15 K, ±0.4 kcal/mol)

C9H11NO2S

| isomer | relative enthalpy (kcal/mol) |
| --- | --- |
| CSCCc1ccc([N+](=O)[O-])cc1 | 33.5 |
| CO/C(Cc1cccs1)=N/CC=O | 0.0 |

C12H16BrN3O5

| isomer | relative enthalpy (kcal/mol) |
| --- | --- |
| Cn1ccc(O)c1[C@@H](CCO)[C@](N)(O)c1oc(O)nc1Br | 0.5 |
| Cn1ccc(O)c1[C@@H](CCO)[C@@](N)(O)c1oc(O)nc1Br | 0.0 |